A relaxed molecule: calculated positions (Å); atoms in the order of the SMILES, hydrogens last

## COCC[C@H](C#N)COC

Bonds of each atom but hydrogen, with their lengths:
C1: O2 1.409, H11 1.094, H12 1.094, H13 1.085
O2: C1 1.409, C3 1.411
C3: O2 1.411, C4 1.512, H14 1.096, H15 1.097
C4: C3 1.512, C5 1.531, H16 1.088, H17 1.093
C5: C4 1.531, C6 1.466, C8 1.524, H18 1.089
C6: C5 1.466, N7 1.157
N7: C6 1.157
C8: C5 1.524, O9 1.404, H19 1.095, H20 1.098
O9: C8 1.404, C10 1.410
C10: O9 1.410, H21 1.093, H22 1.085, H23 1.093

Triple bond: C6#N7

C5 [C@H]: H18, C6, C8 anticlockwise seen from C4

23
COCC[C@H](C#N)COC
C 0.993 2.392 2.669
O 0.803 1.634 1.497
C 0.904 0.250 1.753
C 0.640 -0.492 0.462
C -0.737 -0.175 -0.127
C -1.798 -0.521 0.824
N -2.620 -0.824 1.579
C -0.987 -0.918 -1.434
O -0.015 -0.497 -2.356
C -0.173 -1.136 -3.603
H 1.992 2.230 3.085
H 0.250 2.133 3.429
H 0.882 3.438 2.401
H 1.905 0.008 2.128
H 0.179 -0.041 2.523
H 1.387 -0.219 -0.280
H 0.719 -1.566 0.646
H -0.798 0.896 -0.317
H -1.993 -0.698 -1.807
H -0.918 -2.001 -1.268
H -0.070 -2.220 -3.504
H 0.606 -0.759 -4.258
H -1.151 -0.913 -4.038